# Calculated reaction enthalpies from bond strengths (isolated molecules, 298.15 K, bond dissociation enthalpies in kJ/mol, ±2 kJ/mol)

O=Cc1ccc(O)s1 + Cl → O=Cc1sc(O)cc1Cl + [H][H]; broken C-H in O=Cc1ccc(O)s1 484.2, Cl-H in Cl 431.1; formed C-Cl in O=Cc1sc(O)cc1Cl 407.7, H-H in [H][H] 435.4; ΔH 915.3 - 843.1 = 72.2 kJ/mol